Bonds broken and formed, calculated (isolated molecules, 298.15 K, bond dissociation enthalpies in kJ/mol, ±1.8 kJ/mol)

N=CC=CS + N → NC=CS + C=N: ΔH 51.8 kJ/mol
  broken: C-C in N=CC=CS 441.0, N-H in N 448.6
  formed: C-N in NC=CS 436.7, C-H in C=N 401.1

CC(=O)NCN=[N+]=[N-] + OO → CC(=O)NO + [N-]=[N+]=NCO: ΔH -94.9 kJ/mol
  broken: N-C in CC(=O)NCN=[N+]=[N-] 363.3, O-O in OO 209.5
  formed: N-O in CC(=O)NO 294.1, C-O in [N-]=[N+]=NCO 373.6

C=C(C)[SiH3] + BrBr → Br + C=C([SiH3])CBr: ΔH -41.6 kJ/mol
  broken: H-C in C=C(C)[SiH3] 370.4, Br-Br in BrBr 192.5
  formed: H-Br in Br 364.7, C-Br in C=C([SiH3])CBr 239.8